Enthalpies of homolysis (calculated, isolated molecules, 298.15 K, machine-learned potential, ±0.02 eV)

**CN(CF)[N+](=O)[O-]**

| bond | radicals formed | enthalpy of homolysis (eV) |
| --- | --- | --- |
| C-N | [CH3] (methyl radical) + O=[N+]([O-])[N]CF | 3.888 |
| C-N | C[N][N+](=O)[O-] + [CH2]F | 3.878 |
| C-F | [CH2]N(C)[N+](=O)[O-] + [F] (fluorine atom) | 4.665 |
| C-H | [CH2]N(CF)[N+](=O)[O-] + [H] (hydrogen atom) | 4.185 |
| C-H | CN([CH]F)[N+](=O)[O-] + [H] (hydrogen atom) | 4.332 |
| N-N | C[N]CF + O=[N+][O-] | 2.039 |

**O=C(CCl)c1cccc(Cc2ccccc2)c1**

| bond | radicals formed | enthalpy of homolysis (eV) |
| --- | --- | --- |
| C-C | O=[C]c1cccc(Cc2ccccc2)c1 + [CH2]Cl | 3.459 |
| C-Cl | [CH2]C(=O)c1cccc(Cc2ccccc2)c1 + [Cl] (chlorine atom) | 3.287 |
| C-C | O=[C]CCl + [c]1cccc(Cc2ccccc2)c1 | 4.248 |
| C-C | O=C(CCl)c1c[c]ccc1 + [CH2]c1ccccc1 (benzyl radical) | 3.969 |
| C-C | [CH2]c1cccc(C(=O)CCl)c1 + [c]1ccccc1 (phenyl radical) | 3.961 |
| C-H | O=C([CH]Cl)c1cccc(Cc2ccccc2)c1 + [H] (hydrogen atom) | 3.921 |
| C-H | O=C(CCl)c1[c]ccc(Cc2ccccc2)c1 + [H] (hydrogen atom) | 4.887 |
| C-H | O=C(CCl)c1c[c]cc(Cc2ccccc2)c1 + [H] (hydrogen atom) | 4.889 |
| C-H | O=C(CCl)c1cc[c]c(Cc2ccccc2)c1 + [H] (hydrogen atom) | 4.889 |
| C-H | O=C(CCl)c1cccc([CH]c2ccccc2)c1 + [H] (hydrogen atom) | 3.627 |
| C-H | O=C(CCl)c1cccc(Cc2[c]cccc2)c1 + [H] (hydrogen atom) | 4.891 |
| C-H | O=C(CCl)c1cccc(Cc2c[c]ccc2)c1 + [H] (hydrogen atom) | 4.882 |
| C-H | O=C(CCl)c1cccc(Cc2cc[c]cc2)c1 + [H] (hydrogen atom) | 4.899 |
| C-H | O=C(CCl)c1[c]c(Cc2ccccc2)ccc1 + [H] (hydrogen atom) | 4.866 |

**CS(=O)(=O)CC(=S)CN**

| bond | radicals formed | enthalpy of homolysis (eV) |
| --- | --- | --- |
| C-S | [CH3] (methyl radical) + NCC(=S)C[S](=O)=O | 3.178 |
| C-S | C[S](=O)=O + [CH2]C(=S)CN | 2.351 |
| C-C | [CH2]S(C)(=O)=O + NC[C]=S | 3.762 |
| C-C | CS(=O)(=O)C[C]=S + [CH2]N | 3.465 |
| C-N | [CH2]C(=S)CS(C)(=O)=O + [NH2] (amino radical) | 2.987 |
| C-H | [CH2]S(=O)(=O)CC(=S)CN + [H] (hydrogen atom) | 4.542 |
| C-H | CS(=O)(=O)[CH]C(=S)CN + [H] (hydrogen atom) | 3.839 |
| C-H | CS(=O)(=O)CC(=S)[CH]N + [H] (hydrogen atom) | 2.708 |
| N-H | CS(=O)(=O)CC(=S)C[NH] + [H] (hydrogen atom) | 4.381 |

**C=CC1CCCCC1C(C)(C)C**

| bond | radicals formed | enthalpy of homolysis (eV) |
| --- | --- | --- |
| C-C | [CH]=C (vinyl radical) + CC(C)(C)C1[CH]CCCC1 | 4.177 |
| C-C | C=CC1[CH]CCCC1 + C[C](C)C (tert-butyl radical) | 3.493 |
| C-C | C=CC1CCCCC1[C](C)C + [CH3] (methyl radical) | 3.570 |
| C-H | [CH]=CC1CCCCC1C(C)(C)C + [H] (hydrogen atom) | 4.821 |
| C-H | C=[C]C1CCCCC1C(C)(C)C + [H] (hydrogen atom) | 4.610 |
| C-H | C=C[C]1CCCCC1C(C)(C)C + [H] (hydrogen atom) | 3.663 |
| C-H | C=CC1[CH]CCCC1C(C)(C)C + [H] (hydrogen atom) | 4.288 |
| C-H | C=CC1C[CH]CCC1C(C)(C)C + [H] (hydrogen atom) | 4.274 |
| C-H | C=CC1CC[CH]CC1C(C)(C)C + [H] (hydrogen atom) | 4.290 |
| C-H | C=CC1CCC[CH]C1C(C)(C)C + [H] (hydrogen atom) | 4.243 |
| C-H | C=CC1CCCC[C]1C(C)(C)C + [H] (hydrogen atom) | 4.135 |
| C-H | [CH2]C(C)(C)C1CCCCC1C=C + [H] (hydrogen atom) | 4.347 |